Computed geometry and vibrations of C#C[C@@H]1CNCC[C@@H]2[C@H]1CCC[C@H]2C(=O)OC, C14H21NO2 (isolated molecules, Å, at the energy minimum):

38
C#C[C@@H]1CNCC[C@@H]2[C@H]1CCC[C@H]2C(=O)OC C14H21NO2
H -0.448 2.912 2.116
C 0.687 -0.251 0.473
H -0.832 -0.850 -0.939
H 1.744 -0.492 0.625
H 0.658 0.775 3.048
H 2.046 -0.886 -1.919
C 0.234 -1.022 -0.774
H 2.444 1.370 -0.860
H 1.461 1.193 -3.128
H -1.330 -5.059 -1.414
H 0.405 -1.666 2.054
H 1.358 2.713 -1.175
O 1.415 -3.013 -0.097
C -0.260 0.211 2.868
C -0.090 -0.760 1.698
C -1.232 4.004 -1.166
H -1.400 4.881 -1.741
C 0.623 1.270 0.250
C -1.036 3.000 -0.527
H -0.334 -4.942 0.064
C 0.996 -0.604 -2.037
C 1.395 1.636 -1.020
H -2.152 2.764 1.732
C -0.828 1.818 0.312
C -0.436 -4.634 -0.973
H -2.217 0.648 2.565
C 0.887 0.898 -2.249
H 0.449 -4.943 -1.523
H -0.153 1.173 -2.444
H 0.605 -1.151 -2.896
H -0.447 -0.369 3.773
H -1.530 1.050 -0.029
C -1.211 2.215 1.762
H -1.096 -1.069 1.390
N -1.360 1.156 2.736
H 1.155 1.743 1.080
O -0.603 -3.214 -1.057
C 0.433 -2.504 -0.578

Vibrational wavenumbers, cm⁻¹: 19, 47, 69, 92, 118, 152, 158, 162, 182, 210, 242, 262, 268, 289, 324, 348, 364, 396, 402, 473, 475, 502, 512, 538, 573, 636, 642, 647, 735, 740, 760, 778, 824, 861, 883, 892, 913, 936, 967, 982, 1010, 1020, 1027, 1050, 1055, 1068, 1081, 1103, 1130, 1134, 1137, 1185, 1192, 1198, 1208, 1216, 1226, 1249, 1262, 1277, 1296, 1311, 1322, 1331, 1353, 1358, 1365, 1370, 1376, 1383, 1392, 1397, 1401, 1410, 1414, 1478, 1485, 1490, 1492, 1496, 1497, 1498, 1507, 1508, 1521, 1787, 2162, 2997, 3017, 3022, 3025, 3029, 3032, 3034, 3036, 3040, 3051, 3064, 3072, 3078, 3083, 3086, 3096, 3099, 3146, 3179, 3461, 3526
Zero-point energy: 209.8 kcal/mol
Entropy at 298.15 K (vibrations below 60 cm^-1 counted as 60): 534.6 J/(mol K)
Rotational constants (GHz): 0.711, 0.337, 0.267